Interaction energies, computed (isolated molecules, molecules kept rigid in the shapes that they have in contact, zero with the same shapes far apart, ±0.1 kcal/mol):

**C[N+](C)(C)C and [SiH4], H···Si**

distance (Å)  interaction energy (kcal/mol)
2.84          -2.0
3.04          -2.8
3.24          -3.0
3.44          -2.9
3.64          -2.6
3.94          -2.2
4.24          -1.7
4.74          -1.2
5.24          -0.9
6.24          -0.5
7.24          -0.3
9.24          -0.1

**S[C@@H]1CCN1 and C1CCOC1, H···O**

distance (Å)  interaction energy (kcal/mol)
1.66          -1.5
1.86          -4.9
2.06          -5.6
2.26          -5.2
2.46          -4.5
2.76          -3.3
3.06          -2.3
3.56          -1.3
4.06          -0.7
5.06          -0.2
6.06          -0.1
8.06          0.0

**CSSCBr and CSC, Br···S**

distance (Å)  interaction energy (kcal/mol)
3.80          -4.6
4.00          -5.9
4.20          -6.3
4.40          -6.1
4.60          -5.6
4.90          -4.7
5.20          -3.9
5.70          -2.7
6.20          -1.9
7.20          -0.8
8.20          -0.4
10.20         -0.1